## Computed electron affinities of radicals (isolated molecules, 298.15 K, ±0.6 kcal/mol)

radical	anion	electron affinity (kcal/mol)
COc1cccc([N]CC(C)(C)C)c1	COc1cccc([N-]CC(C)(C)C)c1	40.5
O=C1N[C](c2ccncc2)C(=O)N1	O=c1[nH]c(=O)[c-](-c2ccncc2)[nH]1	56.6
NCC1=NC(c2ccccc2)=C[N]1	NCc1nc(-c2ccccc2)c[n-]1	62.7
[CH2]C(=O)OC=C(c1ccc(C#N)cc1)C1CC1	[CH2-]C(=O)OC=C(c1ccc(C#N)cc1)C1CC1	62.9
CN(C)c1nc(C([NH])=O)co1	CN(C)c1nc(C([NH-])=O)co1	66.2
O=C([CH]C(F)(F)F)C=CCCc1ccccc1	O=C(C=CCCc1ccccc1)[CH-]C(F)(F)F	66.5
CC#C[CH]C(=O)C(O)[N+](=O)[O-]	CC#C[CH-]C(=O)C(O)[N+](=O)[O-]	67.1
CC1(C(CC[O])CCOC(F)(Sc2nnns2)C(F)F)CCCC1	CC1(C(CC[O-])CCOC(F)(Sc2nnns2)C(F)F)CCCC1	76.6
O=C1[N]C(c2ccncc2)C(=O)N1	O=C1[N-]C(c2ccncc2)C(=O)N1	84.2
O=C1[N]C(=O)C(c2ccncc2)N1	O=C1[N-]C(=O)C(c2ccncc2)N1	100.5